Calculated bond dissociation enthalpy by substituent (isolated molecules, 298.15 K, machine-learned potential, ±0.6 kcal/mol)

substituent	molecule	product	bond dissociation enthalpy (kcal/mol)
acetyl	CC(=O)C(Br)CCc1ccc(C(F)(F)F)cc1	CC(=O)C(Br)C[CH]c1ccc(C(F)(F)F)cc1 + [H]	88.8
allyl	C=CCC(Br)CCc1ccc(C(F)(F)F)cc1	C=CCC(Br)C[CH]c1ccc(C(F)(F)F)cc1 + [H]	89.0
fluoro	FC(Br)CCc1ccc(C(F)(F)F)cc1	FC(Br)C[CH]c1ccc(C(F)(F)F)cc1 + [H]	89.1
amino	NC(Br)CCc1ccc(C(F)(F)F)cc1	NC(Br)C[CH]c1ccc(C(F)(F)F)cc1 + [H]	89.2
H	FC(F)(F)c1ccc(CCCBr)cc1	FC(F)(F)c1ccc([CH]CCBr)cc1 + [H]	89.6